# Conformers (computed, isolated molecules, atoms numbered as in the SMILES, hydrogens last, machine-learned potential, ±0.4 kJ/mol)

## ONc1cc2c(B(O)O)cc(Cl)c(O)c2cn1

conformer: shape | energy above the lowest (kJ/mol)
- 1: H18-O1-N2-C3 -120°; O1-N2-C3-C4 28°; C5-C6-B7-O8 -152°; C6-B7-O8-H21 8°; C6-B7-O9-H22 180° | 0.0
- 2: H18-O1-N2-C3 -122°; O1-N2-C3-C4 29°; C5-C6-B7-O8 4°; C6-B7-O8-H21 -179°; C6-B7-O9-H22 -179° | 6.6
- 3: H18-O1-N2-C3 125°; O1-N2-C3-C4 -27°; C5-C6-B7-O8 -43°; C6-B7-O8-H21 -3°; C6-B7-O9-H22 -8° | 8.5
- 4: H18-O1-N2-C3 83°; O1-N2-C3-C4 138°; C5-C6-B7-O8 178°; C6-B7-O8-H21 180°; C6-B7-O9-H22 180° | 18.1
- 5: H18-O1-N2-C3 -120°; O1-N2-C3-C4 28°; C5-C6-B7-O8 -154°; C6-B7-O8-H21 8°; C6-B7-O9-H22 180° | 19.6

## O=C(C[SiH3])OCc1ccncc1

- 1: O1-C2-C3-Si4 90°; O1-C2-O5-C6 -5°; C2-O5-C6-C7 -84°; O5-C6-C7-C8 97° | 0.0
- 2: O1-C2-C3-Si4 87°; O1-C2-O5-C6 -4°; C2-O5-C6-C7 -83°; O5-C6-C7-C8 -80° | 0.0
- 3: O1-C2-C3-Si4 -91°; O1-C2-O5-C6 1°; C2-O5-C6-C7 175°; O5-C6-C7-C8 -9° | 2.8
- 4: O1-C2-C3-Si4 -84°; O1-C2-O5-C6 1°; C2-O5-C6-C7 -177°; O5-C6-C7-C8 -164° | 3.2
- 5: O1-C2-C3-Si4 -93°; O1-C2-O5-C6 1°; C2-O5-C6-C7 174°; O5-C6-C7-C8 95° | 4.4

## CO/C(CC(F)F)=N/CC1CCC1

- 1: C1-O2-C3-C4 179°; O2-C3-C4-C5 -53°; C3-C4-C5-F6 -179°; C3-N8-C9-C10 -110°; N8-C9-C10-C11 -180° | 0.0
- 2: C1-O2-C3-C4 179°; O2-C3-C4-C5 -63°; C3-C4-C5-F6 179°; C3-N8-C9-C10 106°; N8-C9-C10-C11 -72° | 0.0
- 3: C1-O2-C3-C4 178°; O2-C3-C4-C5 -72°; C3-C4-C5-F6 -65°; C3-N8-C9-C10 173°; N8-C9-C10-C11 -53° | 0.5
- 4: C1-O2-C3-C4 -179°; O2-C3-C4-C5 71°; C3-C4-C5-F6 -178°; C3-N8-C9-C10 166°; N8-C9-C10-C11 -53° | 0.5
- 5: C1-O2-C3-C4 -178°; O2-C3-C4-C5 71°; C3-C4-C5-F6 65°; C3-N8-C9-C10 174°; N8-C9-C10-C11 -172° | 1.2

## NCC(=O)/N=C\CC(=O)O

- 1: H11-N1-C2-C3 170°; N1-C2-C3-O4 -156°; C2-C3-N5-C6 -101°; N5-C6-C7-C8 117°; C6-C7-C8-O9 116°; hydrogen bond O10-H···N1 1.82 Å | 0.0
- 2: H11-N1-C2-C3 -62°; N1-C2-C3-O4 -7°; C2-C3-N5-C6 -128°; N5-C6-C7-C8 -100°; C6-C7-C8-O9 -112°; hydrogen bond O10-H···O4 1.77 Å | 0.5
- 3: H11-N1-C2-C3 45°; N1-C2-C3-O4 -24°; C2-C3-N5-C6 -130°; N5-C6-C7-C8 -101°; C6-C7-C8-O9 -111°; hydrogen bond O10-H···O4 1.77 Å | 2.8
- 4: H11-N1-C2-C3 -60°; N1-C2-C3-O4 -4°; C2-C3-N5-C6 -119°; N5-C6-C7-C8 151°; C6-C7-C8-O9 12° | 6.0
- 5: H11-N1-C2-C3 76°; N1-C2-C3-O4 136°; C2-C3-N5-C6 96°; N5-C6-C7-C8 -117°; C6-C7-C8-O9 -9° | 7.3

## OCC[C@]1(O)C[C@H]2NC[C@H](Cl)[C@H]21

- 1: H13-O1-C2-C3 -54°; O1-C2-C3-C4 70°; C2-C3-C4-O5 -57°; C3-C4-O5-H18 -67°; hydrogen bond O1-H···O5 2.07 Å | 0.0
- 2: H13-O1-C2-C3 59°; O1-C2-C3-C4 -68°; C2-C3-C4-O5 59°; C3-C4-O5-H18 52°; hydrogen bond O1-H···O5 2.11 Å | 1.1
- 3: H13-O1-C2-C3 -173°; O1-C2-C3-C4 63°; C2-C3-C4-O5 -66°; C3-C4-O5-H18 36°; hydrogen bond O5-H···O1 1.90 Å | 4.3
- 4: H13-O1-C2-C3 175°; O1-C2-C3-C4 -63°; C2-C3-C4-O5 67°; C3-C4-O5-H18 -38°; hydrogen bond O5-H···O1 1.91 Å | 6.4
- 5: H13-O1-C2-C3 172°; O1-C2-C3-C4 -63°; C2-C3-C4-O5 -57°; C3-C4-O5-H18 -174°; hydrogen bond O5-H···N8 2.13 Å | 8.7

## OCC[C@]1(O)C[C@H]2NC[C@@H](Cl)[C@@H]21

- 1: H13-O1-C2-C3 85°; O1-C2-C3-C4 -67°; C2-C3-C4-O5 -56°; C3-C4-O5-H18 -179° | 0.0
- 2: H13-O1-C2-C3 47°; O1-C2-C3-C4 -73°; C2-C3-C4-O5 59°; C3-C4-O5-H18 179°; hydrogen bond O1-H···O5 1.99 Å | 3.1
- 3: H13-O1-C2-C3 173°; O1-C2-C3-C4 -59°; C2-C3-C4-O5 71°; C3-C4-O5-H18 -42°; hydrogen bond O5-H···O1 1.94 Å | 3.6
- 4: H13-O1-C2-C3 -52°; O1-C2-C3-C4 77°; C2-C3-C4-O5 -58°; C3-C4-O5-H18 172°; hydrogen bond O1-H···O5 2.03 Å | 4.9
- 5: H13-O1-C2-C3 -178°; O1-C2-C3-C4 74°; C2-C3-C4-O5 60°; C3-C4-O5-H18 179° | 9.2